Computed bonds broken and formed (gas phase, 298.15 K, bond dissociation enthalpies in kcal/mol, ±0.4 kcal/mol)

[SiH3]C1CCN1 + ClCl -> Cl + [SiH3]C1CC(Cl)N1
Broken: H-C in [SiH3]C1CCN1 93.7, Cl-Cl in ClCl 57.8
Formed: H-Cl in Cl 103.0, C-Cl in [SiH3]C1CC(Cl)N1 82.5
ΔH = 151.5 - 185.5 = -34.0 kcal/mol

CC(=O)C1CCO1 + Cl -> CC(=O)C1OCC1Cl + [H][H]
Broken: C-H in CC(=O)C1CCO1 101.4, Cl-H in Cl 103.0
Formed: C-Cl in CC(=O)C1OCC1Cl 85.0, H-H in [H][H] 104.1
ΔH = 204.4 - 189.1 = 15.3 kcal/mol